# Bond strengths, computed (isolated molecules, 298.15 K, from a machine-learned potential, ±1.8 kJ/mol)

## O=[N+]([O-])CN=CCc1ccccc1

| bond | radicals formed | bond dissociation enthalpy (kJ/mol) |
| --- | --- | --- |
| C-N | O=[N+][O-] + [CH2]N=CCc1ccccc1 | 203 |
| C-N | [CH2][N+](=O)[O-] + [N]=CCc1ccccc1 | 311 |
| C-C | [CH]=NC[N+](=O)[O-] + [CH2]c1ccccc1 (benzyl radical) | 339 |
| C-H | O=[N+]([O-])CN=C[CH]c1ccccc1 + [H] (hydrogen atom) | 343 |
| C-H | O=[N+]([O-])[CH]N=CCc1ccccc1 + [H] (hydrogen atom) | 364 |
| C-C | [CH2]C=NC[N+](=O)[O-] + [c]1ccccc1 (phenyl radical) | 389 |
| C-H | O=[N+]([O-])CN=[C]Cc1ccccc1 + [H] (hydrogen atom) | 413 |
| C-H | O=[N+]([O-])CN=CCc1[c]cccc1 + [H] (hydrogen atom) | 471 |
| C-H | O=[N+]([O-])CN=CCc1c[c]ccc1 + [H] (hydrogen atom) | 471 |
| C-H | O=[N+]([O-])CN=CCc1cc[c]cc1 + [H] (hydrogen atom) | 473 |

## OCC=NCC1CC1

| bond | radicals formed | bond dissociation enthalpy (kJ/mol) |
| --- | --- | --- |
| C-N | [N]=CCO + [CH2]C1CC1 | 318 |
| C-H | O[CH]C=NCC1CC1 + [H] (hydrogen atom) | 332 |
| C-H | OCC=N[CH]C1CC1 + [H] (hydrogen atom) | 353 |
| C-O | [OH] (hydroxyl radical) + [CH2]C=NCC1CC1 | 357 |
| C-C | [CH2]N=CCO + [CH]1CC1 | 369 |
| C-C | [CH2]O + [CH]=NCC1CC1 | 373 |
| C-H | OC[C]=NCC1CC1 + [H] (hydrogen atom) | 414 |
| C-H | OCC=NC[C]1CC1 + [H] (hydrogen atom) | 450 |
| O-H | [O]CC=NCC1CC1 + [H] (hydrogen atom) | 454 |
| C-H | OCC=NCC1[CH]C1 + [H] (hydrogen atom) | 455 |

## OCC=NCF

| bond | radicals formed | bond dissociation enthalpy (kJ/mol) |
| --- | --- | --- |
| C-H | O[CH]C=NCF + [H] (hydrogen atom) | 331 |
| C-N | [N]=CCO + [CH2]F | 352 |
| C-O | [OH] (hydroxyl radical) + [CH2]C=NCF | 355 |
| C-H | OCC=N[CH]F + [H] (hydrogen atom) | 364 |
| C-C | [CH2]O + [CH]=NCF | 384 |
| C-H | OC[C]=NCF + [H] (hydrogen atom) | 426 |
| C-F | [CH2]N=CCO + [F] (fluorine atom) | 441 |
| O-H | [O]CC=NCF + [H] (hydrogen atom) | 455 |

## OCCC=NCBr

| bond | radicals formed | bond dissociation enthalpy (kJ/mol) |
| --- | --- | --- |
| C-Br | [CH2]N=CCCO + [Br] (bromine atom) | 244 |
| C-N | [N]=CCCO + [CH2]Br | 314 |
| C-C | [CH2]O + [CH2]C=NCBr | 326 |
| C-H | OC[CH]C=NCBr + [H] (hydrogen atom) | 372 |
| C-H | OCCC=N[CH]Br + [H] (hydrogen atom) | 376 |
| C-H | O[CH]CC=NCBr + [H] (hydrogen atom) | 397 |
| C-C | [CH2]CO + [CH]=NCBr | 398 |
| C-O | [OH] (hydroxyl radical) + [CH2]CC=NCBr | 406 |
| C-H | OCC[C]=NCBr + [H] (hydrogen atom) | 411 |
| O-H | [O]CCC=NCBr + [H] (hydrogen atom) | 454 |

## OCCC=NCF

| bond | radicals formed | bond dissociation enthalpy (kJ/mol) |
| --- | --- | --- |
| C-C | [CH2]O + [CH2]C=NCF | 327 |
| C-N | [N]=CCCO + [CH2]F | 343 |
| C-H | OCCC=N[CH]F + [H] (hydrogen atom) | 361 |
| C-H | OC[CH]C=NCF + [H] (hydrogen atom) | 376 |
| C-H | O[CH]CC=NCF + [H] (hydrogen atom) | 397 |
| C-C | [CH2]CO + [CH]=NCF | 401 |
| C-O | [OH] (hydroxyl radical) + [CH2]CC=NCF | 407 |
| C-H | OCC[C]=NCF + [H] (hydrogen atom) | 418 |
| C-F | [CH2]N=CCCO + [F] (fluorine atom) | 439 |
| O-H | [O]CCC=NCF + [H] (hydrogen atom) | 452 |

## OCCC=NCS

| bond | radicals formed | bond dissociation enthalpy (kJ/mol) |
| --- | --- | --- |
| C-S | [CH2]N=CCCO + [SH] (sulfanyl radical) | 263 |
| C-N | [N]=CCCO + [CH2]S | 292 |
| C-C | [CH2]O + [CH2]C=NCS | 326 |
| C-H | OCCC=N[CH]S + [H] (hydrogen atom) | 350 |
| S-H | OCCC=NC[S] + [H] (hydrogen atom) | 365 |
| C-H | OC[CH]C=NCS + [H] (hydrogen atom) | 373 |
| C-C | [CH2]CO + [CH]=NCS | 394 |
| C-H | O[CH]CC=NCS + [H] (hydrogen atom) | 396 |
| C-O | [OH] (hydroxyl radical) + [CH2]CC=NCS | 408 |
| C-H | OCC[C]=NCS + [H] (hydrogen atom) | 409 |
| O-H | [O]CCC=NCS + [H] (hydrogen atom) | 454 |